Computed geometry and vibrations of CCc1c(NC)sc(CCO)c1C(=O)OC, C11H17NO3S (gas phase, Å, at the energy minimum):

Vibrational wavenumbers, cm⁻¹: 35, 46, 55, 74, 91, 103, 118, 129, 136, 162, 176, 193, 216, 225, 238, 268, 317, 323, 329, 359, 367, 386, 408, 445, 488, 528, 552, 608, 656, 683, 728, 768, 799, 810, 856, 892, 918, 950, 1020, 1041, 1070, 1084, 1094, 1099, 1103, 1151, 1168, 1185, 1202, 1207, 1222, 1254, 1281, 1305, 1327, 1359, 1371, 1384, 1409, 1417, 1436, 1453, 1470, 1473, 1479, 1495, 1497, 1500, 1508, 1510, 1516, 1518, 1521, 1547, 1604, 1757, 3001, 3032, 3034, 3049, 3054, 3064, 3087, 3097, 3112, 3116, 3120, 3130, 3140, 3147, 3176, 3584, 3822
Zero-point energy: 7.454 eV
Entropy at 298.15 K (vibrations below 60 cm^-1 counted as 60): 575.8 J/(mol K)
Rotational constants (GHz): 0.500, 0.455, 0.254

33
CCc1c(NC)sc(CCO)c1C(=O)OC
C -0.620 -1.999 -2.394
C -0.301 -0.519 -2.183
C -0.482 -0.079 -0.759
C -1.699 0.365 -0.312
N -2.862 0.506 -1.064
C -4.107 0.728 -0.351
S -1.648 0.840 1.350
C 0.025 0.469 1.483
C 0.723 0.725 2.784
C 1.389 2.098 2.825
O 0.448 3.157 2.743
C 0.505 -0.019 0.287
C 1.912 -0.453 0.183
O 2.800 -0.115 0.931
O 2.116 -1.306 -0.838
C 3.469 -1.756 -0.967
H -0.524 -2.275 -3.444
H -1.638 -2.232 -2.076
H 0.058 -2.617 -1.810
H -0.954 0.092 -2.811
H 0.718 -0.320 -2.508
H -2.938 -0.212 -1.767
H -4.918 0.780 -1.072
H -4.061 1.683 0.171
H -4.330 -0.054 0.382
H 1.485 -0.036 2.941
H 0.002 0.666 3.601
H 1.894 2.225 3.781
H 2.133 2.164 2.030
H 0.021 3.107 1.884
H 4.139 -0.911 -1.099
H 3.769 -2.311 -0.082
H 3.478 -2.395 -1.842